## Calculated bond lengths and angles (isolated molecules, atoms numbered as in the SMILES, hydrogens last)

### C[C@@]1(O)CCc2cc3cncnc3c(C(F)(F)F)c2C1

bond,length (Å)
C1-C2,1.519
C2-O3,1.431
C2-C4,1.516
C4-C5,1.517
C5-C6,1.510
C6:C7,1.372
C7:C8,1.404
C8:C9,1.414
C9:N10,1.310
N10:C11,1.362
C11:N12,1.308
N12:C13,1.362
C13:C14,1.425
C14-C15,1.516
C15-F16,1.342
C15-F17,1.334
C15-F18,1.336
C14:C19,1.390
C19-C20,1.518
C20-C2,1.524
C19:C6,1.432
C13:C8,1.405

angle,value (degrees)
C1-C2-O3,109.9
C1-C2-C4,111.6
C1-C2-C20,109.9
O3-C2-C4,105.6
O3-C2-C20,110.1
C4-C2-C20,109.7
C2-C4-C5,109.6
C4-C5-C6,113.6
C5-C6-C7,117.8
C5-C6-C19,122.1
C7-C6-C19,120.1
C6-C7-C8,121.1
C7-C8-C9,123.6
C7-C8-C13,119.8

### C[S@@](=O)C[C@H](F)S

bond,length (Å)
C1-S2,1.795
S2=O3,1.482
S2-C4,1.815
C4-C5,1.511
C5-F6,1.385
C5-S7,1.798

angle,value (degrees)
C1-S2-O3,107.0
C1-S2-C4,95.0
O3-S2-C4,105.2
S2-C4-C5,108.9
C4-C5-F6,108.6
C4-C5-S7,109.1
F6-C5-S7,111.0

### C#Cc1ccccc1COc1nc(F)c(N)s1

bond,length (Å)
C1#C2,1.207
C2-C3,1.431
C3:C4,1.398
C4:C5,1.388
C5:C6,1.390
C6:C7,1.390
C7:C8,1.391
C8-C9,1.500
C9-O10,1.445
O10-C11,1.330
C11:N12,1.297
N12:C13,1.362
C13-F14,1.331
C13:C15,1.353
C15-N16,1.404
C15:S17,1.748
C8:C3,1.405
S17:C11,1.728

angle,value (degrees)
C1-C2-C3,179.8
C2-C3-C4,119.6
C2-C3-C8,120.6
C4-C3-C8,119.7
C3-C4-C5,120.3
C4-C5-C6,120.0
C5-C6-C7,119.9
C6-C7-C8,120.8
C7-C8-C9,120.5
C7-C8-C3,119.2
C9-C8-C3,120.3
C8-C9-O10,111.8
C9-O10-C11,115.5
O10-C11-N12,125.8

### CC(=O)N[C@@H]1C(=O)N[C@H]1S(C)(=O)=O

bond,length (Å)
C1-C2,1.504
C2=O3,1.221
C2-N4,1.359
N4-C5,1.432
C5-C6,1.542
C6=O7,1.198
C6-N8,1.369
N8-C9,1.451
C9-S10,1.798
S10-C11,1.758
S10=O12,1.436
S10=O13,1.434
C9-C5,1.551

angle,value (degrees)
C1-C2-O3,122.8
C1-C2-N4,116.5
O3-C2-N4,120.7
C2-N4-C5,120.0
N4-C5-C6,113.0
N4-C5-C9,117.3
C6-C5-C9,85.1
C5-C6-O7,134.7
C5-C6-N8,91.3
O7-C6-N8,133.9
C6-N8-C9,95.7
N8-C9-S10,110.0
N8-C9-C5,87.9
S10-C9-C5,116.1

### CS(=O)(=O)CSSCBr

bond,length (Å)
C1-S2,1.763
S2=O3,1.435
S2=O4,1.433
S2-C5,1.788
C5-S6,1.805
S6-S7,2.025
S7-C8,1.796
C8-Br9,1.939

angle,value (degrees)
C1-S2-O3,108.0
C1-S2-O4,108.9
C1-S2-C5,104.3
O3-S2-O4,119.8
O3-S2-C5,108.5
O4-S2-C5,106.3
S2-C5-S6,116.1
C5-S6-S7,105.4
S6-S7-C8,104.8
S7-C8-Br9,114.3

### C[C@@H](c1cccc(OC(F)(F)F)c1)C(C)(C)C

bond,length (Å)
C1-C2,1.529
C2-C3,1.513
C3:C4,1.397
C4:C5,1.390
C5:C6,1.390
C6:C7,1.383
C7-O8,1.403
O8-C9,1.345
C9-F10,1.335
C9-F11,1.334
C9-F12,1.320
C7:C13,1.384
C2-C14,1.558
C14-C15,1.529
C14-C16,1.527
C14-C17,1.530
C13:C3,1.395

angle,value (degrees)
C1-C2-C3,111.1
C1-C2-C14,113.6
C3-C2-C14,112.9
C2-C3-C4,122.2
C2-C3-C13,119.7
C4-C3-C13,118.1
C3-C4-C5,121.1
C4-C5-C6,120.6
C5-C6-C7,118.0
C6-C7-O8,118.9
C6-C7-C13,122.2
O8-C7-C13,118.8
C7-O8-C9,115.8
O8-C9-F10,112.6